**Calculated enthalpies of homolysis (gas phase, 298.15 K, ±0.02 eV)**

NC1CC(C(F)(F)F)CO1

{"bond": "C-N", "radicals_formed": "amino radical, [NH2] + FC(F)(F)C1C[CH]OC1", "enthalpy_of_homolysis_ev": 3.854}
{"bond": "C-H", "radicals_formed": "NC1CC(C(F)(F)F)[CH]O1 + hydrogen atom, [H]", "enthalpy_of_homolysis_ev": 4.075}
{"bond": "C-H", "radicals_formed": "N[C]1CC(C(F)(F)F)CO1 + hydrogen atom, [H]", "enthalpy_of_homolysis_ev": 4.109}
{"bond": "C-C", "radicals_formed": "NC1C[CH]CO1 + F[C](F)F", "enthalpy_of_homolysis_ev": 4.288}
{"bond": "C-H", "radicals_formed": "NC1C[C](C(F)(F)F)CO1 + hydrogen atom, [H]", "enthalpy_of_homolysis_ev": 4.314}
{"bond": "C-H", "radicals_formed": "NC1[CH]C(C(F)(F)F)CO1 + hydrogen atom, [H]", "enthalpy_of_homolysis_ev": 4.353}
{"bond": "N-H", "radicals_formed": "[NH]C1CC(C(F)(F)F)CO1 + hydrogen atom, [H]", "enthalpy_of_homolysis_ev": 4.492}
{"bond": "C-F", "radicals_formed": "NC1CC([C](F)F)CO1 + fluorine atom, [F]", "enthalpy_of_homolysis_ev": 5.547}

CN(CC#N)C(=O)CCc1ccccc1

{"bond": "C-C", "radicals_formed": "[CH2]C(=O)N(C)CC#N + benzyl radical, [CH2]c1ccccc1", "enthalpy_of_homolysis_ev": 3.260}
{"bond": "C-N", "radicals_formed": "C[N]C(=O)CCc1ccccc1 + [CH2]C#N", "enthalpy_of_homolysis_ev": 3.433}
{"bond": "C-H", "radicals_formed": "CN([CH]C#N)C(=O)CCc1ccccc1 + hydrogen atom, [H]", "enthalpy_of_homolysis_ev": 3.637}
{"bond": "C-C", "radicals_formed": "CN([C]=O)CC#N + [CH2]Cc1ccccc1", "enthalpy_of_homolysis_ev": 3.816}
{"bond": "C-H", "radicals_formed": "CN(CC#N)C(=O)C[CH]c1ccccc1 + hydrogen atom, [H]", "enthalpy_of_homolysis_ev": 3.842}
{"bond": "C-N", "radicals_formed": "methyl radical, [CH3] + N#CC[N]C(=O)CCc1ccccc1", "enthalpy_of_homolysis_ev": 3.861}
{"bond": "C-N", "radicals_formed": "C[N]CC#N + O=[C]CCc1ccccc1", "enthalpy_of_homolysis_ev": 3.959}
{"bond": "C-H", "radicals_formed": "[CH2]N(CC#N)C(=O)CCc1ccccc1 + hydrogen atom, [H]", "enthalpy_of_homolysis_ev": 4.073}
{"bond": "C-H", "radicals_formed": "CN(CC#N)C(=O)[CH]Cc1ccccc1 + hydrogen atom, [H]", "enthalpy_of_homolysis_ev": 4.101}
{"bond": "C-C", "radicals_formed": "[CH2]CC(=O)N(C)CC#N + phenyl radical, [c]1ccccc1", "enthalpy_of_homolysis_ev": 4.486}
{"bond": "C-C", "radicals_formed": "[CH2]N(C)C(=O)CCc1ccccc1 + [C]#N", "enthalpy_of_homolysis_ev": 4.770}
{"bond": "C-H", "radicals_formed": "CN(CC#N)C(=O)CCc1cc[c]cc1 + hydrogen atom, [H]", "enthalpy_of_homolysis_ev": 4.821}
{"bond": "C-H", "radicals_formed": "CN(CC#N)C(=O)CCc1c[c]ccc1 + hydrogen atom, [H]", "enthalpy_of_homolysis_ev": 4.851}
{"bond": "C-H", "radicals_formed": "CN(CC#N)C(=O)CCc1[c]cccc1 + hydrogen atom, [H]", "enthalpy_of_homolysis_ev": 4.877}

CC(=O)NC1CCC(C(F)(F)F)CC1C(F)(F)F

{"bond": "C-C", "radicals_formed": "methyl radical, [CH3] + O=[C]NC1CCC(C(F)(F)F)CC1C(F)(F)F", "enthalpy_of_homolysis_ev": 3.871}
{"bond": "C-H", "radicals_formed": "CC(=O)N[C]1CCC(C(F)(F)F)CC1C(F)(F)F + hydrogen atom, [H]", "enthalpy_of_homolysis_ev": 4.091}
{"bond": "C-N", "radicals_formed": "CC([NH])=O + FC(F)(F)C1[CH]CCC(C(F)(F)F)C1", "enthalpy_of_homolysis_ev": 4.122}
{"bond": "C-N", "radicals_formed": "acetyl radical, C[C]=O + [NH]C1CCC(C(F)(F)F)CC1C(F)(F)F", "enthalpy_of_homolysis_ev": 4.208}
{"bond": "C-C", "radicals_formed": "CC(=O)NC1[CH]CC(C(F)(F)F)CC1 + F[C](F)F", "enthalpy_of_homolysis_ev": 4.263}
{"bond": "C-H", "radicals_formed": "[CH2]C(=O)NC1CCC(C(F)(F)F)CC1C(F)(F)F + hydrogen atom, [H]", "enthalpy_of_homolysis_ev": 4.277}
{"bond": "C-C", "radicals_formed": "CC(=O)NC1CC[CH]CC1C(F)(F)F + F[C](F)F", "enthalpy_of_homolysis_ev": 4.343}
{"bond": "C-H", "radicals_formed": "CC(=O)NC1C[CH]C(C(F)(F)F)CC1C(F)(F)F + hydrogen atom, [H]", "enthalpy_of_homolysis_ev": 4.345}
{"bond": "C-H", "radicals_formed": "CC(=O)NC1CC[C](C(F)(F)F)CC1C(F)(F)F + hydrogen atom, [H]", "enthalpy_of_homolysis_ev": 4.346}
{"bond": "C-H", "radicals_formed": "CC(=O)NC1CCC(C(F)(F)F)C[C]1C(F)(F)F + hydrogen atom, [H]", "enthalpy_of_homolysis_ev": 4.347}
{"bond": "C-H", "radicals_formed": "CC(=O)NC1[CH]CC(C(F)(F)F)CC1C(F)(F)F + hydrogen atom, [H]", "enthalpy_of_homolysis_ev": 4.352}
{"bond": "C-H", "radicals_formed": "CC(=O)NC1CCC(C(F)(F)F)[CH]C1C(F)(F)F + hydrogen atom, [H]", "enthalpy_of_homolysis_ev": 4.355}
{"bond": "N-H", "radicals_formed": "CC(=O)[N]C1CCC(C(F)(F)F)CC1C(F)(F)F + hydrogen atom, [H]", "enthalpy_of_homolysis_ev": 4.627}
{"bond": "C-F", "radicals_formed": "CC(=O)NC1CCC(C(F)(F)F)CC1[C](F)F + fluorine atom, [F]", "enthalpy_of_homolysis_ev": 5.503}
{"bond": "C-F", "radicals_formed": "CC(=O)NC1CCC([C](F)F)CC1C(F)(F)F + fluorine atom, [F]", "enthalpy_of_homolysis_ev": 5.539}

CSCNCCN

{"bond": "C-S", "radicals_formed": "C[S] + [CH2]NCCN", "enthalpy_of_homolysis_ev": 2.866}
{"bond": "C-S", "radicals_formed": "methyl radical, [CH3] + NCCNC[S]", "enthalpy_of_homolysis_ev": 3.179}
{"bond": "C-N", "radicals_formed": "[CH2]SC + [NH]CCN", "enthalpy_of_homolysis_ev": 3.299}
{"bond": "C-C", "radicals_formed": "[CH2]NCSC + [CH2]N", "enthalpy_of_homolysis_ev": 3.317}
{"bond": "C-N", "radicals_formed": "CSC[NH] + [CH2]CN", "enthalpy_of_homolysis_ev": 3.665}
{"bond": "C-N", "radicals_formed": "[CH2]CNCSC + amino radical, [NH2]", "enthalpy_of_homolysis_ev": 3.745}
{"bond": "C-H", "radicals_formed": "CS[CH]NCCN + hydrogen atom, [H]", "enthalpy_of_homolysis_ev": 3.864}
{"bond": "C-H", "radicals_formed": "CSCN[CH]CN + hydrogen atom, [H]", "enthalpy_of_homolysis_ev": 3.958}
{"bond": "C-H", "radicals_formed": "CSCNC[CH]N + hydrogen atom, [H]", "enthalpy_of_homolysis_ev": 4.054}
{"bond": "C-H", "radicals_formed": "[CH2]SCNCCN + hydrogen atom, [H]", "enthalpy_of_homolysis_ev": 4.079}
{"bond": "N-H", "radicals_formed": "CSC[N]CCN + hydrogen atom, [H]", "enthalpy_of_homolysis_ev": 4.116}
{"bond": "N-H", "radicals_formed": "CSCNCC[NH] + hydrogen atom, [H]", "enthalpy_of_homolysis_ev": 4.356}

C#CCCC(=O)OP(=O)(O)O

{"bond": "C-C", "radicals_formed": "C#C[CH2] + [CH2]C(=O)OP(=O)(O)O", "enthalpy_of_homolysis_ev": 3.238}
{"bond": "C-H", "radicals_formed": "C#C[CH]CC(=O)OP(=O)(O)O + hydrogen atom, [H]", "enthalpy_of_homolysis_ev": 3.895}
{"bond": "C-H", "radicals_formed": "C#CC[CH]C(=O)OP(=O)(O)O + hydrogen atom, [H]", "enthalpy_of_homolysis_ev": 4.111}
{"bond": "C-C", "radicals_formed": "C#CC[CH2] + O=[C]OP(=O)(O)O", "enthalpy_of_homolysis_ev": 4.197}
{"bond": "C-O", "radicals_formed": "C#CCC[C]=O + [O]P(=O)(O)O", "enthalpy_of_homolysis_ev": 4.398}
{"bond": "O-P", "radicals_formed": "C#CCCC([O])=O + O=[P](O)O", "enthalpy_of_homolysis_ev": 4.816}
{"bond": "O-H", "radicals_formed": "C#CCCC(=O)OP([O])(=O)O + hydrogen atom, [H]", "enthalpy_of_homolysis_ev": 5.051}
{"bond": "O-P", "radicals_formed": "C#CCCC(=O)O[P](=O)O + hydroxyl radical, [OH]", "enthalpy_of_homolysis_ev": 5.369}
{"bond": "C-C", "radicals_formed": "[C]#C + [CH2]CC(=O)OP(=O)(O)O", "enthalpy_of_homolysis_ev": 5.409}
{"bond": "C-H", "radicals_formed": "[C]#CCCC(=O)OP(=O)(O)O + hydrogen atom, [H]", "enthalpy_of_homolysis_ev": 5.795}

COC(=O)C1CCC(=O)C(C2CC2)C1

{"bond": "C-H", "radicals_formed": "COC(=O)C1CCC(=O)[C](C2CC2)C1 + hydrogen atom, [H]", "enthalpy_of_homolysis_ev": 3.688}
{"bond": "C-O", "radicals_formed": "methyl radical, [CH3] + [O]C(=O)C1CCC(=O)C(C2CC2)C1", "enthalpy_of_homolysis_ev": 3.779}
{"bond": "C-C", "radicals_formed": "COC(=O)C1C[CH]C(=O)CC1 + [CH]1CC1", "enthalpy_of_homolysis_ev": 3.901}
{"bond": "C-H", "radicals_formed": "COC(=O)[C]1CCC(=O)C(C2CC2)C1 + hydrogen atom, [H]", "enthalpy_of_homolysis_ev": 3.962}
{"bond": "C-H", "radicals_formed": "COC(=O)C1C[CH]C(=O)C(C2CC2)C1 + hydrogen atom, [H]", "enthalpy_of_homolysis_ev": 3.981}
{"bond": "C-C", "radicals_formed": "CO[C]=O + O=C1CC[CH]CC1C1CC1", "enthalpy_of_homolysis_ev": 4.004}
{"bond": "C-H", "radicals_formed": "COC(=O)C1[CH]CC(=O)C(C2CC2)C1 + hydrogen atom, [H]", "enthalpy_of_homolysis_ev": 4.304}
{"bond": "C-H", "radicals_formed": "[CH2]OC(=O)C1CCC(=O)C(C2CC2)C1 + hydrogen atom, [H]", "enthalpy_of_homolysis_ev": 4.311}
{"bond": "C-H", "radicals_formed": "COC(=O)C1[CH]C(C2CC2)C(=O)CC1 + hydrogen atom, [H]", "enthalpy_of_homolysis_ev": 4.326}
{"bond": "C-O", "radicals_formed": "methoxy radical, C[O] + O=[C]C1CCC(=O)C(C2CC2)C1", "enthalpy_of_homolysis_ev": 4.338}
{"bond": "C-H", "radicals_formed": "COC(=O)C1CCC(=O)C([C]2CC2)C1 + hydrogen atom, [H]", "enthalpy_of_homolysis_ev": 4.598}
{"bond": "C-H", "radicals_formed": "COC(=O)C1CCC(=O)C(C2[CH]C2)C1 + hydrogen atom, [H]", "enthalpy_of_homolysis_ev": 4.724}